Conformers (calculated, isolated molecules, atoms numbered as in the SMILES, hydrogens last, from a machine-learned potential, ±0.4 kJ/mol)

O=C(O)CNC(=S)Nc1ccccc1:

conformer: shape | energy above the lowest (kJ/mol)
- 1: O1-C2-O3-H15 0°; O1-C2-C4-N5 0°; C2-C4-N5-C6 -175°; C4-N5-C6-S7 -1°; N5-C6-N8-C9 4° | 0.00
- 2: O1-C2-O3-H15 1°; O1-C2-C4-N5 -17°; C2-C4-N5-C6 -75°; C4-N5-C6-S7 -11°; N5-C6-N8-C9 -2° | 6.07
- 3: O1-C2-O3-H15 -3°; O1-C2-C4-N5 162°; C2-C4-N5-C6 -70°; C4-N5-C6-S7 -7°; N5-C6-N8-C9 -1° | 10.77
- 4: O1-C2-O3-H15 0°; O1-C2-C4-N5 176°; C2-C4-N5-C6 -177°; C4-N5-C6-S7 2°; N5-C6-N8-C9 4° | 12.02
- 5: O1-C2-O3-H15 0°; O1-C2-C4-N5 3°; C2-C4-N5-C6 -177°; C4-N5-C6-S7 -2°; N5-C6-N8-C9 176° | 12.83

O=C(O)NC(=S)NC(F)(F)F:

- 1: O1-C2-O3-H12 0°; O1-C2-N4-C5 0°; C2-N4-C5-S6 -180°; N4-C5-N7-C8 -180°; C5-N7-C8-F9 62°; hydrogen bond N7-H···O1 1.84 Å | 0.00
- 2: O1-C2-O3-H12 -178°; O1-C2-N4-C5 179°; C2-N4-C5-S6 -2°; N4-C5-N7-C8 -21°; C5-N7-C8-F9 -174° | 18.05
- 3: O1-C2-O3-H12 0°; O1-C2-N4-C5 180°; C2-N4-C5-S6 -180°; N4-C5-N7-C8 -179°; C5-N7-C8-F9 180° | 21.49
- 4: O1-C2-O3-H12 -180°; O1-C2-N4-C5 0°; C2-N4-C5-S6 180°; N4-C5-N7-C8 -180°; C5-N7-C8-F9 180°; hydrogen bond N7-H···O1 1.82 Å | 28.87

14
O=C(O)NC(=S)NC(F)(F)F conformer 1, 0.00 kJ/mol
O -1.5070 1.2449 -0.6997
C -1.7972 0.0700 -0.6725
O -2.9856 -0.4142 -1.0560
N -0.9927 -0.9554 -0.2581
C 0.3166 -0.8887 0.2152
S 1.0853 -2.2679 0.6455
N 0.8117 0.3712 0.2630
C 2.1119 0.7044 0.7032
F 3.0646 0.1659 -0.0457
F 2.3368 0.3528 1.9614
F 2.2196 2.0305 0.6182
H -3.5106 0.3436 -1.3379
H -1.3676 -1.8898 -0.2912
H 0.2142 1.1328 -0.0453

14
O=C(O)NC(=S)NC(F)(F)F conformer 2, 18.05 kJ/mol
O 0.1759 3.0345 0.5069
C 0.2947 2.2117 -0.3536
O 0.6931 2.4561 -1.5797
N -0.0167 0.8598 -0.0219
C 0.0083 -0.2649 -0.7729
S 0.3814 -0.3688 -2.3848
N -0.3413 -1.4188 -0.1085
C -0.3177 -1.6187 1.2872
F -0.5981 -2.8875 1.5290
F 0.8640 -1.3332 1.8353
F -1.2173 -0.8521 1.9119
H 0.6823 1.6284 -2.1180
H -0.3400 0.8096 0.9327
H -0.2687 -2.2561 -0.6635

14
O=C(O)NC(=S)NC(F)(F)F conformer 3, 21.49 kJ/mol
O -2.5577 -1.5898 -1.4408
C -1.5515 -1.0779 -1.0353
O -0.3416 -1.2607 -1.6080
N -1.5242 -0.2468 0.0612
C -0.5256 0.4553 0.7317
S -0.9331 1.3515 2.0404
N 0.7247 0.3255 0.2173
C 1.8823 0.9294 0.7600
F 2.9015 0.5631 -0.0216
F 1.8241 2.2520 0.7652
F 2.1478 0.5263 1.9939
H -0.4906 -1.8532 -2.3544
H -2.4319 -0.1170 0.4805
H 0.8757 -0.2578 -0.5901

14
O=C(O)NC(=S)NC(F)(F)F conformer 4, 28.87 kJ/mol
O 1.4968 -1.4913 0.3832
C 0.4644 -1.9132 -0.0698
O 0.3095 -3.2238 -0.3038
N -0.6312 -1.1365 -0.3878
C -0.7721 0.2488 -0.2655
S -2.1856 0.9403 -0.7199
N 0.3218 0.8656 0.2325
C 0.4245 2.2575 0.4567
F 1.6408 2.4788 0.9523
F 0.2951 2.9689 -0.6541
F -0.4655 2.7047 1.3316
H -0.5544 -3.4307 -0.6699
H -1.4685 -1.5570 -0.7568
H 1.1244 0.2878 0.4713

O=C(O)NC(=S)NCO:

- 1: O1-C2-O3-H10 0°; O1-C2-N4-C5 1°; C2-N4-C5-S6 179°; N4-C5-N7-C8 179°; C5-N7-C8-O9 -70°; hydrogen bond N7-H···O1 1.91 Å | 0.00
- 2: O1-C2-O3-H10 0°; O1-C2-N4-C5 0°; C2-N4-C5-S6 -179°; N4-C5-N7-C8 -179°; C5-N7-C8-O9 -163°; hydrogen bond N7-H···O1 1.92 Å | 16.46
- 3: O1-C2-O3-H10 0°; O1-C2-N4-C5 -180°; C2-N4-C5-S6 180°; N4-C5-N7-C8 179°; C5-N7-C8-O9 -71° | 19.73
- 4: O1-C2-O3-H10 0°; O1-C2-N4-C5 0°; C2-N4-C5-S6 180°; N4-C5-N7-C8 180°; C5-N7-C8-O9 -179°; hydrogen bond N7-H···O1 1.92 Å | 22.20
- 5: O1-C2-O3-H10 -177°; O1-C2-N4-C5 179°; C2-N4-C5-S6 -3°; N4-C5-N7-C8 -18°; C5-N7-C8-O9 70°; hydrogen bond N4-H···O9 2.09 Å | 28.69

15
O=C(O)NC(=S)NCO conformer 1, 0.00 kJ/mol
O 0.5332 1.6700 1.5117
C -0.3249 0.9149 1.9080
O -0.8700 0.9812 3.1322
N -0.8829 -0.1178 1.2091
C -0.5788 -0.5275 -0.0858
S -1.3800 -1.8450 -0.7054
N 0.3452 0.1800 -0.7297
C 0.7540 -0.1730 -2.0773
O 1.4915 -1.3559 -2.1318
H -0.4404 1.7189 3.5793
H -1.5773 -0.6809 1.6721
H 0.8121 0.9170 -0.2168
H -0.1461 -0.2386 -2.6885
H 1.3953 0.6254 -2.4363
H 0.8694 -2.0687 -1.9408

15
O=C(O)NC(=S)NCO conformer 2, 16.46 kJ/mol
O -0.0435 1.6915 -1.3530
C -1.1309 1.1604 -1.3322
O -2.1934 1.6132 -2.0179
N -1.4740 0.0400 -0.6344
C -0.6609 -0.7332 0.1958
S -1.3180 -2.0729 0.9174
N 0.5930 -0.3152 0.3359
C 1.5712 -1.0171 1.1503
O 2.6434 -0.1600 1.4157
H -1.8928 2.3975 -2.4902
H -2.4171 -0.3017 -0.7207
H 0.9042 0.4792 -0.2119
H 1.9725 -1.8688 0.6051
H 1.0705 -1.3777 2.0474
H 2.3758 0.4648 2.0926

15
O=C(O)NC(=S)NCO conformer 3, 19.73 kJ/mol
O -0.8918 2.7443 2.0315
C -0.4125 1.8134 1.4438
O 0.7134 1.1838 1.8447
N -0.9613 1.2846 0.3005
C -0.6040 0.2358 -0.5406
S -1.5804 -0.0698 -1.8518
N 0.4942 -0.4620 -0.2500
C 0.9097 -1.5835 -1.0748
O 0.0738 -2.6926 -0.9530
H 0.9902 1.6378 2.6492
H -1.8071 1.7501 0.0122
H 0.9756 -0.2742 0.6127
H 1.8954 -1.8825 -0.7319
H 0.9590 -1.2333 -2.1054
H -0.7541 -2.4518 -1.3873

15
O=C(O)NC(=S)NCO conformer 4, 22.20 kJ/mol
O 0.9640 1.8998 0.5617
C 1.2262 1.6626 -0.5952
O 1.9834 2.4603 -1.3664
N 0.8176 0.5773 -1.3130
C 0.0172 -0.4774 -0.8755
S -0.3576 -1.6931 -1.9385
N -0.3887 -0.4221 0.3858
C -1.2251 -1.4477 0.9561
O -1.4481 -1.0156 2.2766
H 2.2402 3.2044 -0.8108
H 1.1103 0.5041 -2.2733
H -0.1136 0.3611 0.9679
H -2.1507 -1.5247 0.3813
H -0.7069 -2.4083 0.9152
H -1.9681 -1.6808 2.7282

O=C(O)NC(=S)Nc1ccc(Cl)cc1:

- 1: O1-C2-O3-H15 0°; O1-C2-N4-C5 0°; C2-N4-C5-S6 179°; N4-C5-N7-C8 -180°; C5-N7-C8-C9 0°; hydrogen bond N7-H···O1 1.81 Å | 0.00
- 2: O1-C2-O3-H15 -179°; O1-C2-N4-C5 -179°; C2-N4-C5-S6 -3°; N4-C5-N7-C8 -2°; C5-N7-C8-C9 122° | 16.00
- 3: O1-C2-O3-H15 0°; O1-C2-N4-C5 180°; C2-N4-C5-S6 -179°; N4-C5-N7-C8 -180°; C5-N7-C8-C9 179° | 24.40
- 4: O1-C2-O3-H15 180°; O1-C2-N4-C5 0°; C2-N4-C5-S6 180°; N4-C5-N7-C8 -180°; C5-N7-C8-C9 0°; hydrogen bond N7-H···O1 1.79 Å | 27.36

O=C(O)NC(=S)Nc1ccco1:

- 1: O1-C2-O3-H13 0°; O1-C2-N4-C5 1°; C2-N4-C5-S6 180°; N4-C5-N7-C8 180°; C5-N7-C8-C9 0°; hydrogen bond N7-H···O1 1.84 Å | 0.00
- 2: O1-C2-O3-H13 180°; O1-C2-N4-C5 180°; C2-N4-C5-S6 1°; N4-C5-N7-C8 8°; C5-N7-C8-C9 -80° | 16.32
- 3: O1-C2-O3-H13 0°; O1-C2-N4-C5 -179°; C2-N4-C5-S6 179°; N4-C5-N7-C8 180°; C5-N7-C8-C9 0° | 21.25
- 4: O1-C2-O3-H13 -180°; O1-C2-N4-C5 180°; C2-N4-C5-S6 0°; N4-C5-N7-C8 1°; C5-N7-C8-C9 178° | 21.58
- 5: O1-C2-O3-H13 0°; O1-C2-N4-C5 0°; C2-N4-C5-S6 180°; N4-C5-N7-C8 180°; C5-N7-C8-C9 -180°; hydrogen bond N7-H···O1 1.81 Å | 21.62

18
O=C(O)NC(=S)Nc1ccco1 conformer 1, 0.00 kJ/mol
O -2.5212 -1.1044 -0.6575
C -1.8726 -2.0510 -1.0480
O -2.4180 -3.1562 -1.5769
N -0.5150 -2.1660 -1.0239
C 0.4239 -1.2443 -0.5448
S 2.0207 -1.6421 -0.6257
N -0.1149 -0.1153 -0.0636
C 0.5585 0.9678 0.4737
C 1.8494 1.3155 0.7116
C 1.7774 2.6211 1.3040
C 0.4688 2.9498 1.3745
O -0.3006 1.9404 0.8660
H -3.3714 -3.0162 -1.5681
H -0.1062 -3.0132 -1.3821
H -1.1306 -0.0463 -0.0942
H 2.7172 0.7261 0.4947
H 2.6031 3.2271 1.6303
H -0.0688 3.8075 1.7303

18
O=C(O)NC(=S)Nc1ccco1 conformer 2, 16.32 kJ/mol
O 3.3294 0.5878 0.3159
C 2.7606 0.2645 -0.6885
O 3.3341 0.1301 -1.8623
N 1.3681 0.0050 -0.6115
C 0.4718 -0.3653 -1.5589
S 0.7986 -0.6453 -3.1661
N -0.8024 -0.5243 -1.0960
C -1.2421 -0.1906 0.1809
C -1.1477 -0.8237 1.3771
C -1.7600 0.0486 2.3320
C -2.1809 1.1317 1.6352
O -1.8660 1.0131 0.3186
H 2.6674 -0.1450 -2.5398
H 1.0272 0.1264 0.3322
H -1.4767 -0.7376 -1.8133
H -0.7070 -1.7904 1.5448
H -1.8761 -0.1158 3.3877
H -2.6982 2.0310 1.9120

18
O=C(O)NC(=S)Nc1ccco1 conformer 3, 21.25 kJ/mol
O 3.7582 -2.1268 0.8612
C 2.7438 -1.5721 0.5350
O 2.2435 -1.6257 -0.7206
N 1.9840 -0.8240 1.3982
C 0.7887 -0.1047 1.2844
S 0.2193 0.6543 2.6323
N 0.2166 -0.1055 0.0689
C -0.9620 0.5218 -0.3035
C -1.9113 1.2916 0.2860
C -2.8609 1.5697 -0.7550
C -2.4140 0.9552 -1.8716
O -1.2399 0.3012 -1.6130
H 2.8584 -2.1717 -1.2240
H 2.3628 -0.7892 2.3312
H 0.6760 -0.6137 -0.6727
H -1.9284 1.6085 1.3091
H -3.7587 2.1543 -0.6671
H -2.7762 0.8770 -2.8786

18
O=C(O)NC(=S)Nc1ccco1 conformer 4, 21.58 kJ/mol
O -2.1799 -1.1746 -2.6852
C -2.4969 -0.8382 -1.5788
O -3.7297 -0.8299 -1.1266
N -1.4672 -0.4203 -0.6946
C -1.5187 0.0131 0.5879
S -2.9007 0.1737 1.5144
N -0.3299 0.3442 1.1630
C 0.9748 0.3467 0.6908
C 2.1224 0.7211 1.3097
C 3.1597 0.5106 0.3417
C 2.5666 0.0318 -0.7719
O 1.2090 -0.0765 -0.5696
H -3.7478 -0.5125 -0.1892
H -0.5650 -0.4716 -1.1445
H -0.4373 0.6592 2.1137
H 2.2184 1.0965 2.3122
H 4.2105 0.6969 0.4685
H 2.9118 -0.2702 -1.7414

O=CNC(=S)NBr:

- 1: O1-C2-N3-C4 0°; C2-N3-C4-S5 179°; N3-C4-N6-Br7 179°; hydrogen bond N6-H···O1 1.84 Å | 0.00
- 2: O1-C2-N3-C4 180°; C2-N3-C4-S5 1°; N3-C4-N6-Br7 -1° | 10.08
- 3: O1-C2-N3-C4 173°; C2-N3-C4-S5 -152°; N3-C4-N6-Br7 54° | 20.23
- 4: O1-C2-N3-C4 180°; C2-N3-C4-S5 0°; N3-C4-N6-Br7 180° | 28.13
- 5: O1-C2-N3-C4 10°; C2-N3-C4-S5 141°; N3-C4-N6-Br7 -41° | 29.99

10
O=CNC(=S)NBr conformer 1, 0.00 kJ/mol
O -1.7673 0.4020 -0.8344
C -0.9851 1.2047 -0.3641
N 0.2173 0.9015 0.2035
C 0.8157 -0.3585 0.3680
S 2.2957 -0.4668 1.0724
N 0.0585 -1.3621 -0.0944
Br 0.6054 -3.1001 -0.0268
H -1.1843 2.2820 -0.3549
H 0.7837 1.6554 0.5573
H -0.8397 -1.1581 -0.5266

10
O=CNC(=S)NBr conformer 2, 10.08 kJ/mol
O 2.2542 -1.6920 0.4041
C 1.0785 -1.4862 0.2542
N 0.5847 -0.1965 0.0904
C -0.7328 0.1136 -0.0923
S -1.9900 -0.9606 -0.1392
N -1.0069 1.4277 -0.2490
Br 0.2121 2.8172 -0.2240
H 0.2972 -2.2494 0.2299
H 1.2753 0.5408 0.1028
H -1.9723 1.6854 -0.3769

10
O=CNC(=S)NBr conformer 3, 20.23 kJ/mol
O 1.1021 -1.4565 -2.0218
C 0.7687 -0.6016 -1.2448
N 0.0729 -0.9056 -0.0783
C -0.2364 -0.0390 0.9361
S -0.4445 -0.5136 2.4895
N -0.2792 1.3039 0.5913
Br -1.3993 1.7961 -0.8484
H 0.9917 0.4617 -1.3640
H 0.0058 -1.8871 0.1463
H -0.5819 1.8417 1.3939

10
O=CNC(=S)NBr conformer 4, 28.13 kJ/mol
O -0.7662 -1.7985 2.1488
C -0.9843 -1.0581 1.2238
N 0.0492 -0.4371 0.5382
C -0.1034 0.4245 -0.5340
S -1.5447 0.8549 -1.1900
N 1.1003 0.8713 -0.9736
Br 1.2825 2.0174 -2.3807
H -1.9713 -0.8001 0.8339
H 0.9698 -0.6617 0.8846
H 1.9680 0.5875 -0.5511